Computed reaction energies (gas phase, 298.15 K, ±1.8 to 4 kJ/mol)

| reaction | type | heat of reaction (kJ/mol) | Gibbs energy of reaction (kJ/mol) | log10 K |
| --- | --- | --- | --- | --- |
| acetaldehyde (CC=O) + NC(=O)CCCF -> NC(=O)C(C=O)CCF + methane (C) | reverse of the exchange of groups with methane | -12 | 1 | -0.3 |
| NC(=O)C(C=NO)CCF + water (O) -> NC(=O)C(C=O)CCF + hydroxylamine (NO) | reverse of the oxime formation | 52 | 50 | -8.7 |
| NC(=O)C(CCF)C(=O)O + water (O) -> NC(=O)C(C=O)CCF + hydrogen peroxide (OO) | reverse of the oxidation of the C(=O)-H group with hydrogen peroxide | 367 | 360 | -63.1 |
| COC(O)C(CCF)C(N)=O -> NC(=O)C(C=O)CCF + methanol (CO) | reverse of the addition of methanol to the carbonyl group | 60 | 6 | -1.1 |
| NCC(CCC(=O)O)C(=O)O + water (O) -> NCC(C=O)CCC(=O)O + hydrogen peroxide (OO) | reverse of the oxidation of the C(=O)-H group with hydrogen peroxide | 366 | 361 | -63.3 |
| NCC(CO)CCC(=O)O -> NCC(C=O)CCC(=O)O + hydrogen ([H][H]) | reverse of the hydrogenation of the C=O bond | 76 | 39 | -6.7 |
| N#CC(O)C(CN)CCC(=O)O -> NCC(C=O)CCC(=O)O + hydrogen cyanide (C#N) | reverse of the addition of hydrogen cyanide to the carbonyl group | 67 | 19 | -3.3 |
| NCC(C=NO)CCC(=O)O + water (O) -> NCC(C=O)CCC(=O)O + hydroxylamine (NO) | reverse of the oxime formation | 49 | 44 | -7.7 |
| NC(Cl)C(C=O)CS + hydrogen chloride (Cl) -> NCC(C=O)CS + chlorine (ClCl) | reverse of the chlorination of a saturated carbon | 140 | 138 | -24.1 |
| COC(O)C(CN)CS -> NCC(C=O)CS + methanol (CO) | reverse of the addition of methanol to the carbonyl group | 60 | 5 | -0.8 |
| N#CC(O)C(CN)CS -> NCC(C=O)CS + hydrogen cyanide (C#N) | reverse of the addition of hydrogen cyanide to the carbonyl group | 69 | 20 | -3.6 |
| ethylamine (CCN) + O=CCCS -> NCC(C=O)CS + methane (C) | reverse of the exchange of groups with methane | -18 | -9 | 1.5 |
| CN=CC(Cl)CN + water (O) -> NCC(Cl)C=O + methylamine (CN) | reverse of the imine formation with methylamine | 27 | 21 | -3.7 |
| COC(O)C(Cl)CN -> NCC(Cl)C=O + methanol (CO) | reverse of the addition of methanol to the carbonyl group | 68 | 11 | -2.0 |
| formaldehyde (C=O) + CC(Cl)CN -> NCC(Cl)C=O + methane (C) | reverse of the exchange of groups with methane | -30 | -25 | 4.4 |
| NCC(Cl)C(O)O -> NCC(Cl)C=O + water (O) | reverse of the hydration of the carbonyl group | 48 | -3 | 0.5 |
| COC(O)C([SiH3])Cc1ccc(N)cc1 -> Nc1ccc(CC([SiH3])C=O)cc1 + methanol (CO) | reverse of the addition of methanol to the carbonyl group | 45 | -12 | 2.1 |
| Nc1ccc(CC([SiH3])C(=O)O)cc1 + water (O) -> Nc1ccc(CC([SiH3])C=O)cc1 + hydrogen peroxide (OO) | reverse of the oxidation of the C(=O)-H group with hydrogen peroxide | 370 | 364 | -63.8 |
| Nc1ccc(C(Cl)C([SiH3])C=O)cc1 + hydrogen chloride (Cl) -> Nc1ccc(CC([SiH3])C=O)cc1 + chlorine (ClCl) | reverse of the chlorination of a saturated carbon | 125 | 121 | -21.2 |
| Nc1ccc(CC([SiH3])C=O)c([N+](=O)[O-])c1 + water (O) -> Nc1ccc(CC([SiH3])C=O)cc1 + nitric acid (O[N+](=O)[O-]) | reverse of the nitration of the aromatic ring with nitric acid | 124 | 115 | -20.2 |
| Nc1ccc(C(Cl)CC=O)cc1 + hydrogen chloride (Cl) -> Nc1ccc(CCC=O)cc1 + chlorine (ClCl) | reverse of the chlorination of a saturated carbon | 123 | 119 | -20.8 |
| formaldehyde (C=O) + CCCc1ccc(N)cc1 -> Nc1ccc(CCC=O)cc1 + methane (C) | reverse of the exchange of groups with methane | -46 | -42 | 7.4 |
| Nc1ccc(CC(Cl)C=O)cc1 + hydrogen chloride (Cl) -> Nc1ccc(CCC=O)cc1 + chlorine (ClCl) | reverse of the chlorination of a saturated carbon | 118 | 114 | -19.9 |
| Nc1ccc(CCC(=O)O)cc1 + water (O) -> Nc1ccc(CCC=O)cc1 + hydrogen peroxide (OO) | reverse of the oxidation of the C(=O)-H group with hydrogen peroxide | 372 | 364 | -63.7 |
| OC(O)C(Br)C[SiH3] -> O=CC(Br)C[SiH3] + water (O) | reverse of the hydration of the carbonyl group | 39 | -11 | 2.0 |
| CC[SiH3] + O=CCBr -> O=CC(Br)C[SiH3] + methane (C) | reverse of the exchange of groups with methane | -26 | -17 | 2.9 |
| COC(O)C(Br)C[SiH3] -> O=CC(Br)C[SiH3] + methanol (CO) | reverse of the addition of methanol to the carbonyl group | 59 | 1 | -0.2 |
| OCC(Br)C[SiH3] -> O=CC(Br)C[SiH3] + hydrogen ([H][H]) | reverse of the hydrogenation of the C=O bond | 86 | 47 | -8.3 |
| O=CC(Br)Cc1ccc(C(F)(F)F)c(Cl)c1 + hydrogen chloride (Cl) -> O=CC(Br)Cc1ccc(C(F)(F)F)cc1 + chlorine (ClCl) | reverse of the chlorination of the aromatic ring | 109 | 105 | -18.4 |
| CN=CC(Br)Cc1ccc(C(F)(F)F)cc1 + water (O) -> O=CC(Br)Cc1ccc(C(F)(F)F)cc1 + methylamine (CN) | reverse of the imine formation with methylamine | 26 | 21 | -3.7 |
| CCc1ccc(C(F)(F)F)cc1 + O=CCBr -> O=CC(Br)Cc1ccc(C(F)(F)F)cc1 + methane (C) | reverse of the exchange of groups with methane | -24 | -9 | 1.6 |
| O=CC=Cc1ccc(C(F)(F)F)cc1 + hydrogen bromide (Br) -> O=CC(Br)Cc1ccc(C(F)(F)F)cc1 | reverse of the loss of hydrogen bromide | -43 | 4 | -0.6 |